A relaxed molecule: computed positions (Å); atoms in the order of the SMILES, hydrogens last

O1: at (-1.103, 0.779, -1.211)
C2: at (-0.009, 1.223, -1.459)
O3: at (0.339, 1.617, -2.696)
C4: at (1.100, 1.443, -0.470)
C5: at (0.881, 0.698, 0.843)
C6: at (1.010, -0.784, 0.658)
C7: at (0.048, -1.700, 0.804)
C8: at (-1.375, -1.441, 1.194)
O9: at (-2.251, -1.608, 0.089)
H10: at (-0.433, 1.469, -3.258)
H11: at (1.160, 2.520, -0.305)
H12: at (2.039, 1.154, -0.944)
H13: at (1.635, 1.043, 1.553)
H14: at (-0.092, 0.966, 1.247)
H15: at (1.989, -1.123, 0.334)
H16: at (0.288, -2.733, 0.580)
H17: at (-1.692, -2.170, 1.939)
H18: at (-1.494, -0.448, 1.631)
H19: at (-2.039, -0.901, -0.528)

SMILES: O=C(O)CC/C=C\CO